## Geometry (calculated, gas phase, Å, at the energy minimum)

17
C7H7NO2
C 0.1899 0.4291 0.3753
O 0.9463 2.1623 1.8726
H 0.4203 -3.0248 0.0730
C -1.2424 -0.0233 -1.9281
H 0.5196 0.2421 2.4716
C 0.0448 -0.8902 -0.0956
H 0.4389 2.5582 1.1516
H -1.4566 2.1147 -1.8718
O 1.2711 -2.0348 1.6039
C -1.0444 1.2377 -1.3910
H -0.8032 -2.1113 -1.6355
H -1.8126 -0.1512 -2.8353
C -0.6819 -1.1027 -1.2606
N -0.3487 1.4605 -0.2701
H 1.9801 0.4176 1.5297
C 0.6240 -2.0655 0.5826
C 0.9549 0.7817 1.6276

Structure: O=Cc1cccnc1CO